# Calculated bond dissociation enthalpies (gas phase, 298.15 K, some bonds left out, from a machine-learned potential, ±0.5 kcal/mol)

## CN(C)c1cccc(F)c1

bond	radicals formed	bond dissociation enthalpy (kcal/mol)
C-F	CN(C)c1c[c]ccc1 + [F]	126.8
C-H	CN(C)c1cc[c]c(F)c1 + [H]	116.2
C-H	CN(C)c1[c]c(F)ccc1 + [H]	114.0
C-H	CN(C)c1c[c]cc(F)c1 + [H]	112.5
C-H	CN(C)c1[c]ccc(F)c1 + [H]	112.2
C-N	C[N]C + Fc1c[c]ccc1	95.2
C-H	[CH2]N(C)c1cccc(F)c1 + [H]	90.4
C-N	[CH3] + C[N]c1cccc(F)c1	70.4

## c1cc(NCc2nncc3c4c(ccc23)CC4)ccn1

bond	radicals formed	bond dissociation enthalpy (kcal/mol)
C-H	[c]1cnccc1NCc1nncc2c3c(ccc12)CC3 + [H]	113.0
C-H	[c]1cc2c(CNc3ccncc3)nncc2c2c1CC2 + [H]	112.9
C-H	[c]1cc2c(c3cnnc(CNc4ccncc4)c13)CC2 + [H]	112.4
C-H	[c]1nnc(CNc2ccncc2)c2ccc3c(c12)CC3 + [H]	107.7
C-H	[c]1cc(NCc2nncc3c4c(ccc23)CC4)ccn1 + [H]	107.3
C-N	[c]1ccncc1 + [NH]Cc1nncc2c3c(ccc12)CC3	104.2
N-H	c1cc([N]Cc2nncc3c4c(ccc23)CC4)ccn1 + [H]	93.7
C-H	[CH]1Cc2c1ccc1c(CNc3ccncc3)nncc21 + [H]	93.1
C-C	[CH2]Nc1ccncc1 + [c]1nncc2c3c(ccc12)CC3	92.0
C-H	[CH]1Cc2ccc3c(CNc4ccncc4)nncc3c21 + [H]	91.6
C-H	[CH](Nc1ccncc1)c1nncc2c3c(ccc12)CC3 + [H]	77.0
C-N	[NH]c1ccncc1 + [CH2]c1nncc2c3c(ccc12)CC3	69.6

## COP(=O)(CC(=O)OC[N+](=O)[O-])OC

bond	radicals formed	bond dissociation enthalpy (kcal/mol)
O-P	C[O] + CO[P](=O)CC(=O)OC[N+](=O)[O-]	111.2
C-H	COP(=O)(CC(=O)O[CH][N+](=O)[O-])OC + [H]	100.6
C-H	[CH2]OP(=O)(CC(=O)OC[N+](=O)[O-])OC + [H]	100.4
C-O	COP(=O)(C[C]=O)OC + [O]C[N+](=O)[O-]	100.0
C-H	COP(=O)([CH]C(=O)OC[N+](=O)[O-])OC + [H]	98.3
C-C	[CH2]P(=O)(OC)OC + O=[C]OC[N+](=O)[O-]	96.5
C-O	[CH3] + COP([O])(=O)CC(=O)OC[N+](=O)[O-]	92.5
C-O	COP(=O)(CC([O])=O)OC + [CH2][N+](=O)[O-]	88.5
C-P	CO[P](=O)OC + [CH2]C(=O)OC[N+](=O)[O-]	86.9
C-N	[CH2]OC(=O)CP(=O)(OC)OC + O=[N+][O-]	59.0

## N#CCOC(=O)NCC=O

bond	radicals formed	bond dissociation enthalpy (kcal/mol)
C-C	[C]#N + [CH2]OC(=O)NCC=O	114.4
N-H	N#CCOC(=O)[N]CC=O + [H]	111.9
C-N	N#CCO[C]=O + [NH]CC=O	104.6
C-O	N#CC[O] + O=[C]NCC=O	100.3
C-H	N#CCOC(=O)NC[C]=O + [H]	91.3
C-N	N#CCOC([NH])=O + [CH2]C=O	90.9
C-H	N#C[CH]OC(=O)NCC=O + [H]	90.0
C-H	N#CCOC(=O)N[CH]C=O + [H]	81.0
C-C	[CH2]NC(=O)OCC#N + [CH]=O	78.1
C-O	[CH2]C#N + [O]C(=O)NCC=O	77.3

## O=C(O)C1CCNN1

bond	radicals formed	bond dissociation enthalpy (kcal/mol)
C-O	O=[C]C1CCNN1 + [OH]	110.2
C-H	O=C(O)C1[CH]CNN1 + [H]	99.0
C-H	O=C(O)C1C[CH]NN1 + [H]	94.0
C-C	O=[C]O + [CH]1CCNN1	87.1
C-H	O=C(O)[C]1CCNN1 + [H]	82.0
N-H	O=C(O)C1CC[N]N1 + [H]	79.4
N-H	O=C(O)C1CCN[N]1 + [H]	78.4

## N#CCC(=O)CC(O)CC#N

bond	radicals formed	bond dissociation enthalpy (kcal/mol)
C-C	[CH2]C(O)CC(=O)CC#N + [C]#N	121.8
C-C	[C]#N + [CH2]C(=O)CC(O)CC#N	111.7
O-H	N#CCC(=O)CC([O])CC#N + [H]	109.0
C-O	N#CC[CH]CC(=O)CC#N + [OH]	96.9
C-H	N#CC[C](O)CC(=O)CC#N + [H]	94.9
C-H	N#CCC(=O)[CH]C(O)CC#N + [H]	94.5
C-H	N#C[CH]C(O)CC(=O)CC#N + [H]	93.5
C-H	N#C[CH]C(=O)CC(O)CC#N + [H]	89.3
C-C	N#CC[C]=O + [CH2]C(O)CC#N	88.6
C-C	[CH2]C(=O)CC#N + N#CC[CH]O	83.0
C-C	N#CCC(=O)C[CH]O + [CH2]C#N	80.4
C-C	[CH2]C#N + N#CCC(O)C[C]=O	75.7

## C=CC1=CC(c2ccc(C)cc2)C1

bond	radicals formed	bond dissociation enthalpy (kcal/mol)
C-C	[CH]=C + Cc1ccc(C2C=[C]C2)cc1	118.9
C-H	C=CC1=CC(c2[c]cc(C)cc2)C1 + [H]	112.4
C-H	C=CC1=CC(c2c[c]c(C)cc2)C1 + [H]	112.2
C-H	[CH]=CC1=CC(c2ccc(C)cc2)C1 + [H]	112.0
C-H	C=CC1=[C]C(c2ccc(C)cc2)C1 + [H]	111.6
C-H	C=[C]C1=CC(c2ccc(C)cc2)C1 + [H]	108.6
C-C	C=CC1=CC(c2cc[c]cc2)C1 + [CH3]	103.2
C-H	C=CC1=CC(c2ccc(C)cc2)[CH]1 + [H]	93.1
C-H	[CH2]c1ccc(C2C=C(C=C)C2)cc1 + [H]	89.1
C-C	C=CC1=C[CH]C1 + Cc1cc[c]cc1	88.9
C-H	C=CC1=C[C](c2ccc(C)cc2)C1 + [H]	76.5

## c1cc2ocnc2cn1

bond	radicals formed	bond dissociation enthalpy (kcal/mol)
C-H	[c]1nc2cnccc2o1 + [H]	118.7
C-H	[c]1cncc2ncoc12 + [H]	115.3
C-H	[c]1nccc2ocnc12 + [H]	108.2
C-H	[c]1cc2ocnc2cn1 + [H]	108.0